## Binding of pairs of molecules, calculated (isolated molecules, best geometry found, against the relaxed molecules far apart, ±0.1 kcal/mol)

pair: interaction energy (kcal/mol)
[F-] (fluoride) with Clc1ccccc1 (chlorobenzene): -19.5
C[N+](=O)[O-] (nitromethane) with NN (hydrazine): -6.4
FC=C=CCF with CN (methylamine): -4.3